**Tautomers, calculated (isolated molecules, 298.15 K, ±1.9 kJ/mol)**

tautomer A	tautomer B	ΔH (A to B) (kJ/mol)	ΔG (A to B) (kJ/mol)
CN(C)CC(O)=NCC#N	CN(C)CC(=O)NCC#N	-47	-49
CN(C)C=C(O)NCC#N	CN(C)CC(=O)NCC#N	-92	-91